Tautomeric equilibria, calculated (isolated molecules, 298.15 K, ±0.9 to 4 kJ/mol)

tautomer A,tautomer B,ΔH (A to B) (kJ/mol),ΔG (A to B) (kJ/mol)
COC(=O)c1ccc(C(=N)O)cn1,COC(=O)c1ccc(C(N)=O)cn1,-48.2,-49.5
OC(O)=c1ccc(=C2CC2)cn1,O=C(O)c1ccc(C2CC2)cn1,-190.9,-188.1
O=C(O)C1C=CC(=C2CC2)C=N1,O=C(O)c1ccc(C2CC2)cn1,-162.4,-159.8
N#Cc1ccc(CC(O)=NO)cc1,N#Cc1ccc(CC(=O)NO)cc1,-3.6,-3.0
N#Cc1ccc(C=C(O)NO)cc1,N#Cc1ccc(CC(=O)NO)cc1,-72.4,-72.5
N#Cc1ccc(CC(O)N=O)cc1,N#Cc1ccc(CC(=O)NO)cc1,-98.4,-98.6
N=c1nc[nH][nH]1,Nc1nnc[nH]1,-68.8,-70.3
Nc1ncn[nH]1,Nc1nnc[nH]1,27.9,27.7
N=c1[nH]cn[nH]1,Nc1nnc[nH]1,-24.5,-21.5
Nc1nc[nH]n1,Nc1nnc[nH]1,31.6,30.8
CC(=O)N=c1cccn[nH]1,CC(=O)Nc1cccnn1,-17.5,-20.1
CC(O)=Nc1cccnn1,CC(=O)Nc1cccnn1,-22.3,-26.6
C=C(O)N=c1cccn[nH]1,CC(=O)Nc1cccnn1,-118.6,-122.6
C=C(O)Nc1cccnn1,CC(=O)Nc1cccnn1,-92.6,-96.4
N=C(O)c1cc(C=O)on1,NC(=O)c1cc(C=O)on1,-54.3,-56.6
[N-]=[N+]=CC(O)=CBr,[N-]=[N+]=CC(=O)CBr,-57.4,-58.3
CS(=O)(=O)c1cc(N)[nH]n1,CS(=O)(=O)c1cc(N)n[nH]1,-10.5,-9.5
CS(=O)(=O)C1=NN=C(N)C1,CS(=O)(=O)c1cc(N)n[nH]1,-59.1,-58.1
CS(=O)(=O)C1=NNC(=N)C1,CS(=O)(=O)c1cc(N)n[nH]1,-65.1,-63.9
CS(=O)(=O)c1cc(=N)[nH][nH]1,CS(=O)(=O)c1cc(N)n[nH]1,-96.8,-98.0
CC(C)(C=C(N)O)c1c[nH]c(=NS(=O)(=O)c2cnc[nH]2)cn1,CC(C)(CC(N)=O)c1cnc(NS(=O)(=O)c2cnc[nH]2)cn1,-136.1,-134.6
CC(C)(CC(N)=O)c1c[nH]c(=NS(=O)(=O)c2cnc[nH]2)cn1,CC(C)(CC(N)=O)c1cnc(NS(=O)(=O)c2cnc[nH]2)cn1,-27.9,-24.9
CC(C)(CC(=N)O)c1c[nH]c(=NS(=O)(=O)c2c[nH]cn2)cn1,CC(C)(CC(N)=O)c1cnc(NS(=O)(=O)c2cnc[nH]2)cn1,-74.0,-73.4
CC(C)(CC(=N)O)c1cnc(NS(=O)(=O)c2cnc[nH]2)cn1,CC(C)(CC(N)=O)c1cnc(NS(=O)(=O)c2cnc[nH]2)cn1,-72.7,-69.0
C=C(S)Cl,CC(=S)Cl,-26.5,-26.4
O=Cc1cc(=S)[nH]o1,O=Cc1cc(S)no1,-48.1,-49.0
C#CCCC(C)C(=N)O,C#CCCC(C)C(N)=O,-55.0,-53.9
C#CCCC(C)=C(N)O,C#CCCC(C)C(N)=O,-97.2,-97.1